Reaction thermochemistry (computed, isolated molecules, 298.15 K, from a machine-learned potential, ±0.03 eV)

reaction: type | ΔH (eV)
- O=C(OCC1CC1)c1cccc(Cl)c1 + C (methane) → CC1CC1 (methylcyclopropane) + COC(=O)c1cccc(Cl)c1: exchange of groups with methane | 0.247
- FC(F)N1CCCO1 + ClCl (chlorine) → FC(F)N1CC(Cl)CO1 + Cl (hydrogen chloride): chlorination of a saturated carbon | -1.229